# Bond dissociation enthalpies (calculated, isolated molecules, 298.15 K, ±0.5 kcal/mol)

## CC1(C#N)NCCC1N

bond	radicals formed	bond dissociation enthalpy (kcal/mol)
C-C	[CH3] (methyl radical) + N#C[C]1NCCC1N	74.2
C-C	C[C]1NCCC1N + [C]#N	113.0
C-N	CC1(C#N)[CH]CCN1 + [NH2] (amino radical)	86.8
C-H	[CH2]C1(C#N)NCCC1N + [H] (hydrogen atom)	102.4
N-H	CC1(C#N)[N]CCC1N + [H] (hydrogen atom)	96.1
C-H	CC1(C#N)N[CH]CC1N + [H] (hydrogen atom)	92.1
C-H	CC1(C#N)NC[CH]C1N + [H] (hydrogen atom)	98.2
C-H	CC1(C#N)NCC[C]1N + [H] (hydrogen atom)	92.9
N-H	CC1(C#N)NCCC1[NH] + [H] (hydrogen atom)	102.3

## CC1(C(=O)C2CCCCCS2)CNCS1

bond	radicals formed	bond dissociation enthalpy (kcal/mol)
C-C	[CH3] (methyl radical) + O=C([C]1CNCS1)C1CCCCCS1	73.4
C-C	C[C]1CNCS1 + O=[C]C1CCCCCS1	79.0
C-C	CC1([C]=O)CNCS1 + [CH]1CCCCCS1	76.6
C-H	[CH2]C1(C(=O)C2CCCCCS2)CNCS1 + [H] (hydrogen atom)	100.7
C-H	CC1(C(=O)[C]2CCCCCS2)CNCS1 + [H] (hydrogen atom)	83.2
C-H	CC1(C(=O)C2[CH]CCCCS2)CNCS1 + [H] (hydrogen atom)	95.9
C-H	CC1(C(=O)C2C[CH]CCCS2)CNCS1 + [H] (hydrogen atom)	97.2
C-H	CC1(C(=O)C2CC[CH]CCS2)CNCS1 + [H] (hydrogen atom)	98.3
C-H	CC1(C(=O)C2CCC[CH]CS2)CNCS1 + [H] (hydrogen atom)	97.1
C-H	CC1(C(=O)C2CCCC[CH]S2)CNCS1 + [H] (hydrogen atom)	93.0
C-H	CC1(C(=O)C2CCCCCS2)[CH]NCS1 + [H] (hydrogen atom)	98.5
N-H	CC1(C(=O)C2CCCCCS2)C[N]CS1 + [H] (hydrogen atom)	95.5
C-H	CC1(C(=O)C2CCCCCS2)CN[CH]S1 + [H] (hydrogen atom)	92.5

## CC1(C(=O)O)CCOC1

bond	radicals formed	bond dissociation enthalpy (kcal/mol)
C-C	[CH3] (methyl radical) + O=C(O)[C]1CCOC1	80.5
C-C	C[C]1CCOC1 + O=[C]O	88.8
C-O	CC1([C]=O)CCOC1 + [OH] (hydroxyl radical)	108.8
C-H	[CH2]C1(C(=O)O)CCOC1 + [H] (hydrogen atom)	101.8
O-H	CC1(C([O])=O)CCOC1 + [H] (hydrogen atom)	109.1
C-H	CC1(C(=O)O)[CH]COC1 + [H] (hydrogen atom)	99.2
C-H	CC1(C(=O)O)C[CH]OC1 + [H] (hydrogen atom)	94.2
C-H	CC1(C(=O)O)[CH]OCC1 + [H] (hydrogen atom)	92.9

## CC1(C(=O)O)CSCN1

bond	radicals formed	bond dissociation enthalpy (kcal/mol)
C-C	[CH3] (methyl radical) + O=C(O)[C]1CSCN1	72.1
C-C	C[C]1CSCN1 + O=[C]O	85.6
C-O	CC1([C]=O)CSCN1 + [OH] (hydroxyl radical)	109.2
C-H	[CH2]C1(C(=O)O)CSCN1 + [H] (hydrogen atom)	102.7
O-H	CC1(C([O])=O)CSCN1 + [H] (hydrogen atom)	110.1
C-H	CC1(C(=O)O)[CH]SCN1 + [H] (hydrogen atom)	90.8
C-H	CC1(C(=O)O)CS[CH]N1 + [H] (hydrogen atom)	90.3
N-H	CC1(C(=O)O)CSC[N]1 + [H] (hydrogen atom)	95.2